# Vibrations, calculated (isolated molecules, harmonic)

## c1cc2c(cn1)N[C@@H]1CCOC[C@@H]21, C10H12N2O

Harmonic vibrations (cm^-1): 89, 124, 190, 231, 256, 344, 349, 373, 419, 473, 480, 501, 551, 613, 635, 676, 707, 777, 819, 842, 852, 881, 917, 939, 947, 981, 984, 1002, 1053, 1090, 1107, 1141, 1150, 1183, 1188, 1202, 1218, 1242, 1260, 1270, 1291, 1311, 1330, 1333, 1347, 1372, 1388, 1392, 1418, 1446, 1453, 1491, 1504, 1509, 1513, 1610, 1650, 2978, 2987, 2992, 3001, 3040, 3096, 3111, 3120, 3173, 3179, 3195, 3511
Zero-point energy: 132.7 kcal/mol
Entropy at 298.15 K (vibrations below 60 cm^-1 counted as 60): 400.0 J/(mol K)
Rotational constants (GHz): 2.083, 0.552, 0.448

## c1cc2c(cn1)N[C@@H]1CCOC[C@H]21, C10H12N2O

Harmonic vibrations (cm^-1): 82, 116, 167, 218, 280, 348, 368, 414, 422, 463, 510, 544, 566, 601, 664, 709, 729, 766, 798, 833, 839, 884, 896, 920, 944, 968, 987, 1033, 1047, 1058, 1063, 1114, 1139, 1157, 1184, 1206, 1223, 1247, 1258, 1287, 1292, 1304, 1323, 1343, 1355, 1372, 1389, 1396, 1418, 1427, 1470, 1480, 1500, 1512, 1522, 1628, 1652, 2977, 2982, 3015, 3037, 3069, 3092, 3099, 3114, 3165, 3175, 3194, 3564
Zero-point energy: 132.8 kcal/mol
Entropy at 298.15 K (vibrations below 60 cm^-1 counted as 60): 399.5 J/(mol K)
Rotational constants (GHz): 1.632, 0.667, 0.555

## c1cc2c(cn1)O[C@@H]1CC[C@@H]1CC2, C11H13NO

Harmonic vibrations (cm^-1): 71, 107, 181, 213, 278, 284, 328, 354, 426, 441, 470, 533, 592, 610, 646, 681, 748, 769, 782, 809, 846, 850, 891, 921, 941, 959, 962, 985, 995, 1005, 1073, 1087, 1106, 1129, 1148, 1184, 1196, 1219, 1227, 1239, 1252, 1259, 1260, 1280, 1293, 1307, 1326, 1358, 1373, 1402, 1422, 1445, 1487, 1490, 1498, 1512, 1528, 1610, 1644, 3031, 3038, 3062, 3073, 3077, 3083, 3092, 3095, 3130, 3142, 3172, 3179, 3190
Zero-point energy: 139.2 kcal/mol
Entropy at 298.15 K (vibrations below 60 cm^-1 counted as 60): 405.7 J/(mol K)
Rotational constants (GHz): 1.616, 0.664, 0.554

## c1cc2c(cn1)O[C@@H]1CC[C@@H]1CCC2, C12H15NO

Harmonic vibrations (cm^-1): 74, 93, 138, 172, 230, 248, 261, 318, 340, 366, 423, 444, 493, 528, 584, 607, 640, 667, 739, 761, 785, 805, 848, 854, 863, 900, 928, 939, 943, 971, 981, 988, 1020, 1051, 1075, 1096, 1127, 1136, 1150, 1182, 1194, 1215, 1227, 1242, 1251, 1259, 1266, 1279, 1286, 1290, 1316, 1330, 1361, 1377, 1389, 1402, 1411, 1442, 1480, 1488, 1490, 1492, 1508, 1528, 1613, 1642, 3019, 3025, 3031, 3042, 3057, 3067, 3072, 3076, 3083, 3092, 3126, 3146, 3167, 3171, 3188
Zero-point energy: 157.1 kcal/mol
Entropy at 298.15 K (vibrations below 60 cm^-1 counted as 60): 429.6 J/(mol K)
Rotational constants (GHz): 1.286, 0.563, 0.439

## c1cc2c(cn1)OCN2, C6H6N2O

Harmonic vibrations (cm^-1): 140, 214, 283, 406, 414, 532, 556, 607, 638, 752, 772, 826, 840, 904, 917, 967, 1022, 1045, 1046, 1142, 1182, 1195, 1227, 1270, 1302, 1333, 1396, 1446, 1464, 1528, 1556, 1652, 1659, 2988, 3125, 3176, 3198, 3210, 3604
Zero-point energy: 73.7 kcal/mol
Entropy at 298.15 K (vibrations below 60 cm^-1 counted as 60): 336.6 J/(mol K)
Rotational constants (GHz): 3.914, 1.612, 1.156

## c1cc2c(cn1)OCNCCC2, C9H12N2O

Harmonic vibrations (cm^-1): 91, 114, 147, 222, 244, 305, 338, 376, 425, 453, 499, 528, 570, 605, 650, 662, 750, 781, 814, 850, 859, 880, 921, 939, 953, 988, 1010, 1044, 1075, 1083, 1138, 1186, 1196, 1214, 1241, 1254, 1276, 1281, 1308, 1327, 1351, 1377, 1397, 1399, 1415, 1446, 1484, 1487, 1500, 1508, 1523, 1531, 1612, 1641, 3019, 3031, 3046, 3059, 3068, 3082, 3097, 3132, 3168, 3172, 3189, 3566
Zero-point energy: 128.5 kcal/mol
Entropy at 298.15 K (vibrations below 60 cm^-1 counted as 60): 399.4 J/(mol K)
Rotational constants (GHz): 1.663, 0.841, 0.643